**Reaction energies, calculated (gas phase, 298.15 K, ±3 kJ/mol)**

| reaction | reaction enthalpy (kJ/mol) | Gibbs energy of reaction (kJ/mol) |
| --- | --- | --- |
| FC(F)(F)C1=CC(Cl)C1 + hydrogen bromide, Br -> FC(F)(F)C1(Br)CC(Cl)C1 | -88 | -39 |